Conformers, computed (gas phase, atoms numbered as in the SMILES, hydrogens last, ±0.4 kJ/mol)

**CC(=O)OC(=N)CC#N**

{"conformer": "1", "shape": "C1-C2-O4-C5 176°; C2-O4-C5-N6 5°; O4-C5-C7-C8 57°; hydrogen bond N6-H···O3 2.02 Å", "energy_above_the_lowest_kj_per_mol": 0.0}
{"conformer": "2", "shape": "C1-C2-O4-C5 167°; C2-O4-C5-N6 134°; O4-C5-C7-C8 -32°", "energy_above_the_lowest_kj_per_mol": 0.2}
{"conformer": "3", "shape": "C1-C2-O4-C5 -176°; C2-O4-C5-N6 110°; O4-C5-C7-C8 -173°", "energy_above_the_lowest_kj_per_mol": 5.9}
{"conformer": "4", "shape": "C1-C2-O4-C5 -180°; C2-O4-C5-N6 116°; O4-C5-C7-C8 -174°", "energy_above_the_lowest_kj_per_mol": 9.5}
{"conformer": "5", "shape": "C1-C2-O4-C5 171°; C2-O4-C5-N6 130°; O4-C5-C7-C8 -32°", "energy_above_the_lowest_kj_per_mol": 10.2}

15
CC(=O)OC(=N)CC#N conformer 1, 0.0 kJ/mol
C -1.88 0.19 -1.70
C -1.37 -0.48 -0.47
O -1.99 -1.22 0.25
O -0.06 -0.12 -0.26
C 0.66 -0.53 0.86
N 0.33 -1.31 1.78
C 2.01 0.13 0.81
C 1.91 1.59 0.75
N 1.82 2.74 0.70
H -1.82 1.27 -1.58
H -2.90 -0.12 -1.88
H -1.25 -0.08 -2.55
H -0.60 -1.68 1.65
H 2.56 -0.22 -0.06
H 2.56 -0.16 1.71

15
CC(=O)OC(=N)CC#N conformer 2, 0.2 kJ/mol
C -0.66 -0.42 2.26
C 0.20 0.07 1.14
O 0.78 1.11 1.08
O 0.26 -0.86 0.13
C 0.77 -0.46 -1.09
N 1.61 -1.16 -1.72
C 0.21 0.80 -1.69
C -1.20 1.00 -1.35
N -2.30 1.13 -1.03
H -0.54 0.22 3.12
H -1.70 -0.39 1.92
H -0.42 -1.45 2.50
H 1.90 -1.96 -1.17
H 0.77 1.66 -1.33
H 0.32 0.73 -2.77

15
CC(=O)OC(=N)CC#N conformer 3, 5.9 kJ/mol
C -1.86 0.60 2.00
C -1.24 0.21 0.70
O -1.75 -0.42 -0.18
O 0.04 0.69 0.62
C 0.71 0.46 -0.57
N 0.93 1.45 -1.32
C 1.15 -0.98 -0.72
C 1.98 -1.17 -1.90
N 2.64 -1.28 -2.84
H -1.21 0.34 2.82
H -2.00 1.68 2.01
H -2.82 0.11 2.10
H 1.48 1.18 -2.13
H 0.26 -1.60 -0.79
H 1.70 -1.27 0.18

15
CC(=O)OC(=N)CC#N conformer 4, 9.5 kJ/mol
C -1.35 -1.44 -1.85
C -0.25 -0.82 -1.06
O 0.88 -1.22 -0.97
O -0.68 0.31 -0.43
C 0.25 1.00 0.36
N 0.63 2.16 0.08
C 0.63 0.26 1.61
C 1.49 1.04 2.49
N 2.18 1.61 3.23
H -1.62 -0.76 -2.66
H -1.02 -2.38 -2.26
H -2.23 -1.58 -1.23
H 0.24 2.48 -0.80
H -0.28 -0.01 2.15
H 1.13 -0.66 1.33

**CC(=O)OC(=N)CC(C)C**

{"conformer": "1", "shape": "C1-C2-O4-C5 180°; C2-O4-C5-N6 -5°; O4-C5-C7-C8 -64°; C5-C7-C8-C9 -58°; hydrogen bond N6-H···O3 2.01 Å", "energy_above_the_lowest_kj_per_mol": 0.0}
{"conformer": "2", "shape": "C1-C2-O4-C5 -178°; C2-O4-C5-N6 -3°; O4-C5-C7-C8 -98°; C5-C7-C8-C9 -176°; hydrogen bond N6-H···O3 2.00 Å", "energy_above_the_lowest_kj_per_mol": 3.1}
{"conformer": "3", "shape": "C1-C2-O4-C5 178°; C2-O4-C5-N6 -3°; O4-C5-C7-C8 -124°; C5-C7-C8-C9 63°; hydrogen bond N6-H···O3 2.00 Å", "energy_above_the_lowest_kj_per_mol": 4.0}
{"conformer": "4", "shape": "C1-C2-O4-C5 178°; C2-O4-C5-N6 5°; O4-C5-C7-C8 86°; C5-C7-C8-C9 64°; hydrogen bond N6-H···O3 2.00 Å", "energy_above_the_lowest_kj_per_mol": 5.2}

**CC(=O)OC(=N)CCN**

{"conformer": "1", "shape": "C1-C2-O4-C5 -179°; C2-O4-C5-N6 -3°; O4-C5-C7-C8 -179°; C5-C7-C8-N9 67°; C7-C8-N9-H18 -73°; hydrogen bond N6-H···O3 1.99 Å", "energy_above_the_lowest_kj_per_mol": 0.0}
{"conformer": "2", "shape": "C1-C2-O4-C5 -180°; C2-O4-C5-N6 5°; O4-C5-C7-C8 74°; C5-C7-C8-N9 63°; C7-C8-N9-H18 62°; hydrogen bond N6-H···O3 2.01 Å", "energy_above_the_lowest_kj_per_mol": 7.0}
{"conformer": "3", "shape": "C1-C2-O4-C5 -178°; C2-O4-C5-N6 2°; O4-C5-C7-C8 179°; C5-C7-C8-N9 178°; C7-C8-N9-H18 -174°; hydrogen bond N6-H···O3 2.01 Å", "energy_above_the_lowest_kj_per_mol": 7.8}
{"conformer": "4", "shape": "C1-C2-O4-C5 -174°; C2-O4-C5-N6 -7°; O4-C5-C7-C8 -56°; C5-C7-C8-N9 -51°; C7-C8-N9-H18 -177°; hydrogen bond N6-H···O3 2.01 Å", "energy_above_the_lowest_kj_per_mol": 8.5}
{"conformer": "5", "shape": "C1-C2-O4-C5 178°; C2-O4-C5-N6 -2°; O4-C5-C7-C8 -74°; C5-C7-C8-N9 179°; C7-C8-N9-H18 -60°; hydrogen bond N6-H···O3 2.00 Å", "energy_above_the_lowest_kj_per_mol": 10.2}

19
CC(=O)OC(=N)CCN conformer 1, 0.0 kJ/mol
C 0.38 2.05 2.84
C 0.37 1.89 1.36
O 0.69 2.73 0.56
O -0.04 0.63 1.04
C -0.13 0.16 -0.28
N 0.09 0.80 -1.34
C -0.56 -1.27 -0.23
C -0.67 -1.91 -1.61
N 0.65 -2.02 -2.22
H -0.61 1.85 3.24
H 1.06 1.33 3.29
H 0.69 3.06 3.09
H 0.37 1.76 -1.15
H -1.52 -1.32 0.29
H 0.16 -1.82 0.37
H -1.07 -2.92 -1.48
H -1.39 -1.34 -2.20
H 0.94 -1.09 -2.51
H 0.59 -2.58 -3.06

19
CC(=O)OC(=N)CCN conformer 2, 7.0 kJ/mol
C -0.34 2.34 -2.05
C -1.05 1.24 -1.33
O -2.23 1.17 -1.15
O -0.14 0.31 -0.90
C -0.50 -0.85 -0.20
N -1.66 -1.27 0.06
C 0.75 -1.53 0.26
C 1.39 -0.77 1.43
N 0.60 -0.71 2.65
H 0.40 2.79 -1.39
H 0.19 1.93 -2.91
H -1.06 3.08 -2.37
H -2.37 -0.64 -0.31
H 1.46 -1.58 -0.57
H 0.49 -2.54 0.56
H 2.34 -1.25 1.67
H 1.62 0.25 1.12
H 0.44 -1.65 3.00
H -0.32 -0.33 2.45

19
CC(=O)OC(=N)CCN conformer 3, 7.8 kJ/mol
C -0.72 -0.54 -3.48
C -1.01 0.30 -2.27
O -1.76 1.24 -2.24
O -0.29 -0.16 -1.21
C -0.38 0.40 0.08
N -1.11 1.34 0.46
C 0.57 -0.35 0.96
C 0.59 0.18 2.39
N 1.51 -0.64 3.18
H 0.35 -0.59 -3.65
H -1.23 -0.12 -4.34
H -1.08 -1.55 -3.29
H -1.68 1.71 -0.29
H 0.29 -1.41 0.97
H 1.56 -0.30 0.52
H -0.40 0.09 2.82
H 0.84 1.24 2.37
H 1.47 -0.37 4.15
H 2.47 -0.48 2.88

19
CC(=O)OC(=N)CCN conformer 4, 8.5 kJ/mol
C 2.15 -0.91 -1.86
C 0.97 -1.45 -1.11
O 0.80 -2.60 -0.83
O 0.12 -0.43 -0.79
C -1.02 -0.61 0.01
N -1.50 -1.68 0.45
C -1.62 0.74 0.27
C -0.64 1.71 0.90
N -0.00 1.10 2.06
H 2.72 -0.26 -1.19
H 2.76 -1.73 -2.20
H 1.81 -0.30 -2.70
H -0.95 -2.48 0.16
H -1.99 1.15 -0.67
H -2.48 0.57 0.92
H 0.14 1.96 0.18
H -1.18 2.64 1.13
H 0.62 1.75 2.52
H -0.70 0.82 2.74

**CC(=O)OC(=N)C[SiH3]**

{"conformer": "1", "shape": "C1-C2-O4-C5 -180°; C2-O4-C5-N6 3°; O4-C5-C7-Si8 78°; hydrogen bond N6-H···O3 2.01 Å", "energy_above_the_lowest_kj_per_mol": 0.0}
{"conformer": "2", "shape": "C1-C2-O4-C5 177°; C2-O4-C5-N6 117°; O4-C5-C7-Si8 -177°", "energy_above_the_lowest_kj_per_mol": 1.9}
{"conformer": "3", "shape": "C1-C2-O4-C5 173°; C2-O4-C5-N6 130°; O4-C5-C7-Si8 -53°", "energy_above_the_lowest_kj_per_mol": 2.1}
{"conformer": "4", "shape": "C1-C2-O4-C5 177°; C2-O4-C5-N6 119°; O4-C5-C7-Si8 -50°", "energy_above_the_lowest_kj_per_mol": 7.5}

17
CC(=O)OC(=N)C[SiH3] conformer 1, 0.0 kJ/mol
C -2.73 0.80 0.42
C -1.48 1.15 -0.32
O -1.40 1.89 -1.26
O -0.42 0.50 0.25
C 0.90 0.62 -0.22
N 1.33 1.36 -1.15
C 1.76 -0.31 0.56
Si 1.60 -2.09 -0.03
H -2.92 -0.27 0.34
H -3.56 1.36 -0.01
H -2.62 1.04 1.47
H 0.58 1.89 -1.58
H 2.79 0.01 0.45
H 1.49 -0.27 1.62
H 0.20 -2.53 0.05
H 2.07 -2.19 -1.42
H 2.43 -2.95 0.83

17
CC(=O)OC(=N)C[SiH3] conformer 2, 1.9 kJ/mol
C -1.05 2.91 -0.78
C -0.44 1.54 -0.86
O -0.38 0.84 -1.83
O 0.08 1.19 0.35
C 0.64 -0.10 0.45
N 1.86 -0.25 0.71
C -0.32 -1.24 0.37
Si 0.54 -2.90 0.60
H -1.79 2.94 0.01
H -0.28 3.63 -0.54
H -1.50 3.15 -1.74
H 2.34 0.65 0.74
H -0.83 -1.21 -0.59
H -1.09 -1.11 1.13
H 1.57 -3.10 -0.43
H 1.14 -2.99 1.95
H -0.49 -3.95 0.47

17
CC(=O)OC(=N)C[SiH3] conformer 3, 2.1 kJ/mol
C -1.85 -1.15 1.53
C -0.57 -1.18 0.76
O 0.47 -1.66 1.14
O -0.73 -0.60 -0.46
C 0.40 -0.40 -1.28
N 0.37 -0.79 -2.48
C 1.49 0.41 -0.69
Si 0.91 2.08 -0.04
H -2.13 -0.11 1.71
H -2.64 -1.61 0.94
H -1.72 -1.67 2.47
H -0.49 -1.29 -2.68
H 2.24 0.56 -1.47
H 1.95 -0.13 0.13
H 0.19 2.82 -1.09
H 0.00 1.88 1.11
H 2.09 2.85 0.41

17
CC(=O)OC(=N)C[SiH3] conformer 4, 7.5 kJ/mol
C -0.60 -2.65 -0.42
C -0.56 -1.42 0.43
O -1.45 -1.02 1.13
O 0.64 -0.79 0.31
C 0.81 0.41 1.00
N 1.74 0.42 1.85
C -0.04 1.53 0.50
Si 0.05 1.76 -1.37
H -1.55 -3.15 -0.29
H -0.45 -2.38 -1.46
H 0.22 -3.31 -0.13
H 1.83 1.35 2.25
H 0.25 2.46 1.00
H -1.08 1.32 0.76
H -0.62 0.63 -2.05
H 1.46 1.82 -1.80
H -0.64 3.02 -1.72

**CC(=O)OC(=N)Cc1ccc(N)cc1**

{"conformer": "1", "shape": "C1-C2-O4-C5 164°; C2-O4-C5-N6 138°; O4-C5-C7-C8 -42°; C5-C7-C8-C9 112°; C10-C11-N12-H23 156°", "energy_above_the_lowest_kj_per_mol": 0.0}
{"conformer": "2", "shape": "C1-C2-O4-C5 175°; C2-O4-C5-N6 7°; O4-C5-C7-C8 67°; C5-C7-C8-C9 66°; C10-C11-N12-H23 156°; hydrogen bond N6-H···O3 2.01 Å", "energy_above_the_lowest_kj_per_mol": 1.1}
{"conformer": "3", "shape": "C1-C2-O4-C5 -177°; C2-O4-C5-N6 -9°; O4-C5-C7-C8 -68°; C5-C7-C8-C9 100°; C10-C11-N12-H23 156°; hydrogen bond N6-H···O3 2.02 Å", "energy_above_the_lowest_kj_per_mol": 1.3}
{"conformer": "4", "shape": "C1-C2-O4-C5 180°; C2-O4-C5-N6 -104°; O4-C5-C7-C8 -178°; C5-C7-C8-C9 -95°; C10-C11-N12-H23 -156°", "energy_above_the_lowest_kj_per_mol": 2.7}

**CC(=O)OCC(=N)C(C)C**

{"conformer": "1", "shape": "C1-C2-O4-C5 -177°; C2-O4-C5-C6 84°; O4-C5-C6-N7 13°; C5-C6-C8-C9 87°", "energy_above_the_lowest_kj_per_mol": 0.0}
{"conformer": "2", "shape": "C1-C2-O4-C5 -180°; C2-O4-C5-C6 -175°; O4-C5-C6-N7 6°; C5-C6-C8-C9 90°", "energy_above_the_lowest_kj_per_mol": 1.4}
{"conformer": "3", "shape": "C1-C2-O4-C5 -179°; C2-O4-C5-C6 83°; O4-C5-C6-N7 14°; C5-C6-C8-C9 -47°", "energy_above_the_lowest_kj_per_mol": 3.2}
{"conformer": "4", "shape": "C1-C2-O4-C5 -177°; C2-O4-C5-C6 86°; O4-C5-C6-N7 13°; C5-C6-C8-C9 77°", "energy_above_the_lowest_kj_per_mol": 3.4}
{"conformer": "5", "shape": "C1-C2-O4-C5 -179°; C2-O4-C5-C6 -177°; O4-C5-C6-N7 6°; C5-C6-C8-C9 76°", "energy_above_the_lowest_kj_per_mol": 4.2}